## Geometry and vibrations (calculated, isolated molecules, Å, at the energy minimum)

### CC(C)(C)[C@H]1CC[C@H]2CCOC[C@H]2C1, C13H24O

38
CC(C)(C)[C@H]1CC[C@H]2CCOC[C@H]2C1 C13H24O
C 1.143 -1.733 -2.465
C 0.499 -1.983 -1.099
C -0.411 -3.206 -1.235
C 1.602 -2.303 -0.089
C -0.339 -0.749 -0.680
C -1.104 -0.938 0.633
C -1.992 0.265 0.943
C -1.215 1.577 0.991
C -0.307 1.689 2.216
C 0.517 2.963 2.147
O 1.280 3.018 0.955
C 0.438 3.031 -0.184
C -0.398 1.763 -0.293
C 0.474 0.546 -0.602
H 0.394 -1.439 -3.203
H 1.903 -0.954 -2.422
H 1.627 -2.643 -2.821
H -0.813 -3.525 -0.275
H -1.249 -2.997 -1.904
H 0.150 -4.044 -1.651
H 2.167 -3.174 -0.424
H 2.303 -1.476 0.017
H 1.193 -2.535 0.894
H -1.090 -0.614 -1.472
H -0.395 -1.093 1.450
H -1.729 -1.830 0.587
H -2.515 0.110 1.889
H -2.758 0.342 0.166
H -1.933 2.402 1.049
H 0.371 0.837 2.278
H -0.911 1.690 3.127
H 1.229 3.025 2.967
H -0.144 3.839 2.195
H -0.222 3.908 -0.135
H 1.096 3.141 -1.045
H -1.098 1.900 -1.126
H 0.990 0.732 -1.545
H 1.246 0.457 0.164

Vibrational wavenumbers, cm⁻¹: 21, 65, 140, 166, 188, 208, 239, 265, 271, 275, 303, 336, 344, 372, 382, 386, 405, 449, 467, 470, 514, 535, 625, 678, 767, 790, 832, 868, 883, 894, 928, 936, 947, 949, 953, 958, 995, 1018, 1030, 1034, 1044, 1054, 1072, 1099, 1120, 1150, 1157, 1162, 1186, 1214, 1230, 1252, 1262, 1274, 1284, 1287, 1302, 1317, 1337, 1341, 1349, 1370, 1375, 1384, 1390, 1392, 1400, 1403, 1406, 1415, 1424, 1429, 1482, 1487, 1489, 1492, 1496, 1498, 1498, 1508, 1510, 1514, 1518, 1528, 2966, 2970, 2973, 2995, 3006, 3018, 3023, 3026, 3031, 3035, 3038, 3045, 3062, 3084, 3088, 3090, 3093, 3093, 3098, 3103, 3106, 3114, 3117, 3117
Zero-point energy: 927.6 kJ/mol
Entropy at 298.15 K (vibrations below 60 cm^-1 counted as 60): 476.5 J/(mol K)
Rotational constants (GHz): 1.268, 0.430, 0.387

### CC(C)(C)[C@H]1CC[C@H]2CCOC[C@@H]2C1, C13H24O

38
CC(C)(C)[C@H]1CC[C@H]2CCOC[C@@H]2C1 C13H24O
C -2.137 2.208 -0.025
C -2.067 0.736 -0.433
C -3.506 0.214 -0.507
C -1.468 0.652 -1.838
C -1.317 -0.089 0.656
C -1.014 -1.550 0.271
C 0.296 -1.767 -0.489
C 1.475 -1.137 0.234
C 2.803 -1.322 -0.488
C 3.906 -0.598 0.264
O 3.615 0.780 0.419
C 2.419 0.975 1.151
C 1.218 0.351 0.459
C -0.056 0.545 1.269
H -2.823 2.742 -0.685
H -1.166 2.698 -0.095
H -2.502 2.316 0.998
H -4.068 0.760 -1.266
H -4.014 0.344 0.449
H -3.542 -0.844 -0.768
H -0.435 0.992 -1.869
H -2.045 1.287 -2.512
H -1.509 -0.364 -2.232
H -2.041 -0.134 1.478
H -1.844 -1.974 -0.295
H -0.956 -2.127 1.198
H 0.466 -2.840 -0.609
H 0.241 -1.346 -1.494
H 1.562 -1.602 1.227
H 3.051 -2.383 -0.576
H 2.730 -0.913 -1.500
H 4.856 -0.649 -0.265
H 4.038 -1.056 1.254
H 2.525 0.543 2.158
H 2.296 2.052 1.255
H 1.125 0.833 -0.519
H -0.217 1.603 1.481
H 0.103 0.064 2.242

Vibrational wavenumbers, cm⁻¹: 45, 77, 106, 186, 221, 236, 262, 277, 281, 297, 320, 334, 354, 364, 373, 393, 403, 438, 470, 480, 493, 515, 608, 657, 749, 780, 836, 849, 865, 902, 926, 938, 947, 951, 959, 975, 994, 1016, 1032, 1038, 1047, 1071, 1104, 1118, 1131, 1143, 1158, 1168, 1194, 1216, 1225, 1234, 1252, 1260, 1282, 1297, 1308, 1324, 1342, 1346, 1351, 1369, 1378, 1383, 1388, 1398, 1400, 1404, 1408, 1412, 1423, 1432, 1480, 1484, 1487, 1489, 1492, 1498, 1502, 1504, 1509, 1516, 1520, 1528, 2958, 2964, 2973, 2991, 3005, 3021, 3023, 3024, 3027, 3032, 3032, 3038, 3072, 3075, 3080, 3084, 3091, 3096, 3100, 3104, 3106, 3107, 3112, 3127
Zero-point energy: 928.1 kJ/mol
Entropy at 298.15 K (vibrations below 60 cm^-1 counted as 60): 472.6 J/(mol K)
Rotational constants (GHz): 1.355, 0.422, 0.378

### CC(C)(C)[C@H]1CC[C@@H]2CCOC[C@@H]2C1, C13H24O

38
CC(C)(C)[C@H]1CC[C@@H]2CCOC[C@@H]2C1 C13H24O
C -1.584 0.888 -2.647
C -1.940 0.787 -1.163
C -2.293 2.184 -0.647
C -3.189 -0.086 -1.019
C -0.786 0.190 -0.317
C -0.402 -1.238 -0.712
C 0.653 -1.810 0.230
C 1.921 -0.959 0.234
C 2.981 -1.479 1.206
C 2.619 -1.169 2.649
O 2.405 0.219 2.838
C 1.323 0.675 2.046
C 1.607 0.506 0.558
C 0.479 1.056 -0.316
H -2.426 1.308 -3.199
H -1.364 -0.089 -3.076
H -0.724 1.537 -2.814
H -1.494 2.901 -0.827
H -3.186 2.554 -1.152
H -2.498 2.163 0.426
H -3.057 -1.068 -1.471
H -4.037 0.391 -1.513
H -3.447 -0.226 0.033
H -1.171 0.149 0.710
H -0.002 -1.236 -1.731
H -1.277 -1.887 -0.712
H 0.909 -2.830 -0.068
H 0.232 -1.877 1.236
H 2.333 -0.995 -0.780
H 3.115 -2.557 1.084
H 3.938 -1.001 0.988
H 3.430 -1.445 3.321
H 1.722 -1.722 2.955
H 0.410 0.143 2.340
H 1.189 1.729 2.289
H 2.509 1.093 0.358
H 0.852 1.127 -1.342
H 0.251 2.073 0.006

Vibrational wavenumbers, cm⁻¹: 18, 69, 138, 156, 197, 223, 244, 257, 264, 271, 304, 319, 333, 348, 377, 387, 433, 443, 459, 485, 511, 548, 613, 644, 758, 802, 829, 843, 883, 888, 933, 945, 949, 956, 958, 979, 996, 1015, 1027, 1034, 1051, 1062, 1081, 1086, 1120, 1136, 1153, 1160, 1209, 1217, 1230, 1247, 1266, 1273, 1284, 1289, 1311, 1328, 1335, 1343, 1345, 1361, 1376, 1383, 1388, 1401, 1401, 1404, 1407, 1418, 1430, 1432, 1480, 1484, 1489, 1492, 1493, 1498, 1500, 1508, 1514, 1517, 1518, 1528, 2982, 2988, 2996, 3004, 3018, 3020, 3024, 3026, 3028, 3030, 3032, 3035, 3070, 3076, 3078, 3089, 3091, 3094, 3098, 3103, 3105, 3114, 3117, 3118
Zero-point energy: 927.8 kJ/mol
Entropy at 298.15 K (vibrations below 60 cm^-1 counted as 60): 476.9 J/(mol K)
Rotational constants (GHz): 1.466, 0.393, 0.360

### CCOC[C@H](NC(C)=O)[C@H]1[C@H](SC)[C@H](CN)CN1[C@H](S)S(N)(=O)=O, C13H28N4O4S3

52
CCOC[C@H](NC(C)=O)[C@H]1[C@H](SC)[C@H](CN)CN1[C@H](S)S(N)(=O)=O C13H28N4O4S3
C -0.395 -4.780 1.041
C 0.092 -4.141 -0.235
O 0.575 -2.845 0.077
C 1.004 -2.144 -1.071
C 1.270 -0.694 -0.696
N 2.070 -0.641 0.506
C 3.087 0.233 0.665
C 3.780 0.198 2.002
O 3.436 1.013 -0.215
C -0.025 0.124 -0.588
C -0.989 -0.331 0.537
S -2.473 -1.146 -0.115
C -3.224 0.095 -1.190
C -1.176 0.908 1.440
C -2.485 1.010 2.196
N -2.615 -0.106 3.132
C -0.872 2.067 0.507
N 0.245 1.529 -0.263
C 0.887 2.349 -1.227
S 1.701 3.815 -0.510
S -0.218 2.961 -2.542
N 0.731 3.619 -3.697
O -1.011 4.016 -1.999
O -0.827 1.807 -3.132
H -0.779 -5.779 0.840
H 0.416 -4.860 1.763
H -1.194 -4.184 1.478
H 0.894 -4.730 -0.692
H -0.722 -4.053 -0.961
H 1.919 -2.602 -1.464
H 0.233 -2.183 -1.849
H 1.880 -0.261 -1.490
H 1.856 -1.296 1.238
H 3.623 1.158 2.491
H 3.417 -0.595 2.652
H 4.848 0.078 1.838
H -0.526 0.028 -1.556
H -0.548 -1.141 1.112
H -4.023 -0.422 -1.718
H -3.652 0.918 -0.623
H -2.515 0.480 -1.920
H -0.375 0.866 2.182
H -3.320 1.080 1.491
H -2.473 1.937 2.773
H -3.365 0.077 3.785
H -2.885 -0.935 2.615
H -0.558 2.970 1.028
H -1.739 2.316 -0.117
H 1.654 1.772 -1.740
H 2.811 3.120 -0.218
H 1.285 4.392 -3.353
H 1.267 2.934 -4.208

Vibrational wavenumbers, cm⁻¹: 27, 33, 40, 43, 52, 63, 67, 73, 77, 96, 111, 114, 123, 137, 141, 158, 167, 177, 181, 185, 206, 214, 220, 234, 242, 255, 277, 285, 290, 294, 306, 340, 364, 382, 415, 429, 440, 454, 466, 485, 498, 501, 550, 586, 600, 611, 630, 646, 653, 707, 725, 735, 785, 821, 826, 863, 874, 879, 899, 911, 930, 953, 966, 977, 981, 984, 999, 1009, 1032, 1054, 1061, 1071, 1084, 1091, 1100, 1124, 1145, 1158, 1168, 1169, 1181, 1188, 1190, 1199, 1208, 1209, 1265, 1271, 1272, 1282, 1295, 1304, 1311, 1315, 1339, 1353, 1369, 1375, 1376, 1382, 1390, 1401, 1403, 1407, 1414, 1422, 1439, 1456, 1480, 1481, 1494, 1494, 1494, 1507, 1507, 1512, 1526, 1533, 1558, 1594, 1662, 1716, 2671, 2991, 2997, 2998, 3010, 3032, 3035, 3040, 3042, 3048, 3049, 3057, 3071, 3076, 3100, 3110, 3119, 3131, 3132, 3140, 3141, 3146, 3150, 3493, 3528, 3579, 3642, 3647
Zero-point energy: 1141.0 kJ/mol
Entropy at 298.15 K (vibrations below 60 cm^-1 counted as 60): 773.6 J/(mol K)
Rotational constants (GHz): 0.240, 0.154, 0.130